Computed geometry and vibrations (isolated molecules, Å, at the energy minimum):

CC[C@@H](CCO)[C@@H]1CC[C@@H](C#N)CC[C@@H]1N, C13H24N2O:

40
C13H24N2O
H -3.906 0.692 -1.615
H 3.080 -0.682 -2.025
H -0.685 -2.081 0.093
H -2.221 -0.847 -1.204
C -0.314 -1.366 -0.655
H -1.504 -1.890 -2.223
H -1.939 -0.124 0.853
H -1.498 1.427 -1.324
H -3.604 2.693 -0.678
C 0.080 -0.109 0.135
H -1.288 2.652 -0.083
H 0.977 -1.515 -2.349
C 0.849 -2.028 -1.391
H -0.537 0.834 4.122
H 0.099 -0.386 3.031
C 4.412 -1.032 -0.484
N -1.340 -1.066 -1.657
H 2.659 0.446 0.763
C -3.245 1.800 -0.162
C -1.161 0.629 0.679
O -3.919 0.643 -0.657
C 2.189 -2.061 -0.659
C -1.737 1.676 -0.289
C 2.517 0.496 -0.320
C -0.724 0.311 3.185
H 3.152 1.308 -0.679
H 2.760 -2.925 -0.997
H 0.617 -0.484 1.011
C -0.868 1.291 2.029
H -3.540 1.884 0.884
H 2.053 -2.183 0.418
H 0.037 1.899 1.936
C 3.035 -0.808 -0.939
H 0.852 0.793 -1.683
H 0.884 1.846 -0.291
C 1.052 0.815 -0.609
H -1.677 1.989 2.261
N 5.488 -1.212 -0.098
H 0.548 -3.050 -1.634
H -1.635 -0.276 3.306

Vibrational wavenumbers, cm⁻¹: 42, 63, 70, 87, 96, 122, 137, 156, 173, 209, 216, 240, 259, 273, 287, 296, 314, 343, 349, 399, 419, 452, 470, 472, 484, 544, 569, 585, 665, 749, 781, 814, 837, 855, 885, 895, 914, 932, 940, 990, 1015, 1019, 1024, 1043, 1065, 1067, 1072, 1090, 1095, 1106, 1121, 1139, 1154, 1180, 1185, 1212, 1223, 1260, 1272, 1280, 1290, 1302, 1318, 1327, 1336, 1341, 1354, 1357, 1366, 1378, 1389, 1393, 1404, 1409, 1412, 1418, 1420, 1426, 1434, 1483, 1492, 1493, 1496, 1503, 1508, 1509, 1512, 1515, 1674, 2287, 2946, 2998, 3014, 3024, 3024, 3025, 3028, 3035, 3036, 3038, 3039, 3045, 3052, 3069, 3078, 3082, 3084, 3092, 3100, 3109, 3114, 3475, 3560, 3837
Zero-point energy: 228.0 kcal/mol
Entropy at 298.15 K (vibrations below 60 cm^-1 counted as 60): 552.7 J/(mol K)
Rotational constants (GHz): 0.882, 0.284, 0.250

CC[C@@H](CCO)[C@@H]1CC[C@H](C#N)CC[C@@H]1N, C13H24N2O:

40
C13H24N2O
H 3.806 1.102 -0.189
C -0.616 -0.452 -1.493
H -4.068 -0.876 -1.314
C -3.275 -2.448 0.754
C -2.147 -0.430 1.572
H 1.314 -1.002 -1.988
H -2.274 -0.882 2.557
H 2.288 0.048 1.530
H 1.807 -1.123 0.326
C -0.717 -0.644 1.081
N -3.272 -3.602 0.840
C 1.027 0.880 -0.031
H 0.172 2.784 0.450
H -1.074 1.075 -0.114
H -0.620 0.359 -2.229
H 4.197 -0.577 0.220
C 2.227 2.912 1.030
H -3.120 0.526 -0.872
H 2.053 3.809 1.624
H -1.822 -2.204 -1.225
O 3.269 -0.303 -1.614
H -0.551 -1.703 0.862
C -1.962 -1.178 -1.577
H 1.302 1.215 -1.037
H 0.573 1.817 1.851
H -2.320 0.642 1.687
H 2.623 3.225 0.063
H 0.422 -2.211 -1.342
H -4.206 -0.633 1.038
C 3.452 0.071 -0.249
C -3.144 -0.564 -0.826
C -0.372 0.233 -0.132
H -0.050 -0.405 1.911
C 2.121 -0.088 0.458
C -3.245 -0.982 0.652
C 0.936 2.122 0.864
H -2.211 -1.270 -2.634
N 0.386 -1.404 -1.953
H 4.092 -0.171 -2.085
H 2.998 2.332 1.538

Vibrational wavenumbers, cm⁻¹: 46, 62, 74, 88, 107, 126, 149, 164, 190, 225, 229, 244, 259, 277, 290, 303, 314, 326, 363, 387, 410, 430, 460, 481, 489, 576, 589, 648, 686, 770, 777, 796, 810, 846, 864, 894, 904, 916, 932, 956, 985, 1007, 1030, 1039, 1057, 1064, 1080, 1087, 1108, 1113, 1130, 1140, 1163, 1169, 1196, 1211, 1221, 1227, 1258, 1276, 1289, 1293, 1308, 1324, 1330, 1337, 1348, 1356, 1365, 1371, 1381, 1392, 1399, 1401, 1405, 1415, 1427, 1433, 1453, 1482, 1488, 1490, 1495, 1499, 1504, 1510, 1517, 1532, 1673, 2285, 2992, 3006, 3011, 3016, 3020, 3024, 3032, 3034, 3035, 3039, 3042, 3055, 3056, 3070, 3074, 3082, 3087, 3094, 3098, 3108, 3114, 3493, 3587, 3862
Zero-point energy: 228.1 kcal/mol
Entropy at 298.15 K (vibrations below 60 cm^-1 counted as 60): 547.3 J/(mol K)
Rotational constants (GHz): 0.861, 0.306, 0.269

CC[C@@H](CCO)[C@@H]1CCS[C@@H]([C@@H](C)c2nncs2)C1, C14H24N2OS2:

43
C14H24N2OS2
H -1.766 0.368 3.734
C 0.945 1.273 -0.699
C 2.156 1.726 -2.953
S -3.001 -3.123 1.325
H -0.538 0.620 1.559
H 2.145 0.421 -4.405
H 3.507 2.667 -0.462
H -0.566 -1.840 -0.241
H 3.895 1.918 1.078
N -0.728 -3.631 2.352
C -2.131 0.988 -1.008
H 2.847 0.263 -0.528
H 1.995 0.441 0.980
H 3.079 1.358 -2.494
H -2.049 -1.260 4.370
C -2.078 -0.643 3.474
S -2.625 0.131 0.511
C -2.427 -4.734 1.470
H -2.994 -5.583 1.125
C -1.518 -2.633 2.065
C 0.202 -0.026 -1.078
C 3.074 2.190 0.416
O 1.537 0.692 -3.716
H -1.536 -0.746 -2.105
C 1.189 2.211 -1.892
H -3.108 -0.597 3.122
H 0.856 -0.584 -1.750
C -0.087 -0.929 0.127
H -0.916 0.755 -2.760
H 2.465 2.935 0.930
H 2.418 2.564 -3.605
H -1.768 1.983 -0.750
H 0.313 1.844 -0.009
H -3.061 1.114 -1.562
N -1.248 -4.849 2.003
H 1.580 3.155 -1.508
C -1.109 0.221 -1.830
H 0.840 -1.245 0.611
H 0.246 2.457 -2.382
C -0.988 -0.303 1.184
C -1.147 -1.220 2.409
C 2.244 0.964 0.056
H -0.146 -1.315 2.837

Vibrational wavenumbers, cm⁻¹: 27, 32, 39, 45, 53, 76, 103, 113, 136, 174, 176, 198, 225, 235, 240, 250, 264, 280, 300, 320, 344, 369, 400, 430, 448, 463, 482, 532, 563, 575, 596, 636, 655, 659, 694, 722, 754, 780, 828, 829, 838, 881, 887, 910, 921, 928, 962, 972, 980, 1002, 1021, 1030, 1034, 1058, 1068, 1069, 1107, 1110, 1114, 1135, 1141, 1157, 1178, 1213, 1218, 1232, 1248, 1255, 1259, 1279, 1290, 1299, 1304, 1323, 1328, 1337, 1346, 1354, 1371, 1379, 1383, 1398, 1403, 1417, 1417, 1422, 1450, 1461, 1476, 1482, 1485, 1489, 1498, 1499, 1508, 1509, 1511, 1521, 1532, 3001, 3009, 3026, 3029, 3034, 3036, 3041, 3041, 3043, 3050, 3052, 3058, 3065, 3071, 3082, 3089, 3102, 3105, 3106, 3118, 3121, 3126, 3238, 3851
Zero-point energy: 232.9 kcal/mol
Entropy at 298.15 K (vibrations below 60 cm^-1 counted as 60): 615.0 J/(mol K)
Rotational constants (GHz): 0.550, 0.168, 0.165

CC[C@@H](CCO)[C@@H]1CCS[C@@H]([C@H](C)c2nncs2)C1, C14H24N2OS2:

43
C14H24N2OS2
H 1.608 1.701 -1.599
C 1.732 -0.652 -0.044
H 1.605 -3.399 -2.215
H -2.085 -0.438 2.639
C -3.260 -2.169 -1.480
S -3.627 -1.726 0.139
H 3.595 -0.553 -1.128
C -2.466 0.758 0.895
H 2.828 -3.021 -1.004
C -0.312 -0.554 1.444
H 3.351 0.795 -0.059
C 0.650 0.261 0.575
H 2.676 -2.027 -2.450
H -0.329 2.851 1.170
H -1.978 1.574 0.362
C 0.215 2.351 1.974
H -4.431 1.652 0.714
C -3.779 1.258 1.491
H -0.696 -1.403 0.877
H -4.305 0.449 2.001
H 2.217 -1.187 0.783
H 0.077 0.698 -0.251
N -2.223 -0.219 -1.356
C 2.351 0.967 -1.927
H 0.459 -2.359 -0.383
O 3.487 1.627 -2.476
C -1.510 0.226 1.987
S -0.959 1.554 3.092
H 1.878 0.329 -2.679
H 1.929 1.994 0.781
H -3.580 2.043 2.217
H 0.241 -0.963 2.294
H 0.448 -1.212 -1.694
N -2.539 -1.306 -2.128
H -3.609 -3.088 -1.922
H 3.205 2.120 -3.247
H 1.849 0.978 2.216
C 2.112 -2.583 -1.702
C -2.711 -0.286 -0.151
C 2.836 0.137 -0.758
C 1.103 -1.705 -0.971
C 1.255 1.400 1.400
H 0.691 3.126 2.573

Vibrational wavenumbers, cm⁻¹: 14, 31, 48, 56, 62, 85, 109, 113, 126, 171, 184, 194, 208, 235, 253, 264, 265, 274, 294, 319, 325, 362, 369, 408, 424, 438, 451, 513, 573, 597, 621, 630, 653, 662, 696, 748, 776, 783, 805, 813, 826, 851, 858, 909, 914, 938, 958, 984, 1002, 1019, 1027, 1033, 1050, 1062, 1073, 1079, 1090, 1103, 1122, 1138, 1143, 1166, 1195, 1217, 1231, 1238, 1243, 1250, 1267, 1269, 1277, 1291, 1306, 1324, 1328, 1342, 1344, 1354, 1361, 1365, 1381, 1393, 1395, 1412, 1415, 1419, 1450, 1464, 1474, 1479, 1491, 1491, 1502, 1505, 1508, 1511, 1512, 1527, 1537, 2983, 3007, 3015, 3024, 3029, 3032, 3034, 3038, 3038, 3039, 3047, 3067, 3077, 3078, 3084, 3098, 3101, 3105, 3106, 3112, 3118, 3138, 3244, 3855
Zero-point energy: 232.8 kcal/mol
Entropy at 298.15 K (vibrations below 60 cm^-1 counted as 60): 616.0 J/(mol K)
Rotational constants (GHz): 0.369, 0.249, 0.176

CC[C@@H](CCO)[C@@H]1CCS[C@H]([C@@H](C)c2nncs2)C1, C14H24N2OS2:

43
C14H24N2OS2
H -2.671 2.042 0.482
H -2.919 -1.901 -0.180
H -0.454 -1.436 -1.880
C -1.701 0.247 -1.291
C -1.580 1.986 0.559
H 2.652 -0.105 3.647
H -1.858 0.040 -4.172
S 0.616 2.268 2.232
N 3.681 -2.416 -0.448
H -1.260 -3.105 0.958
H -1.609 1.500 2.665
C 0.410 0.498 0.122
O -0.975 -2.413 0.360
H -3.039 1.185 -3.539
C -1.975 1.022 -3.716
H -1.642 1.760 -4.445
H 3.169 -4.279 0.344
C 3.136 -3.205 0.427
H -2.054 -1.421 -2.585
H 4.187 0.357 2.902
H 2.957 1.145 0.864
C 2.505 0.423 1.547
S 2.359 -2.406 1.731
H -0.133 0.923 -2.608
H 0.705 -0.475 -0.274
H -1.502 -0.119 0.799
N 3.506 -1.095 -0.125
H 0.517 -0.118 2.179
C 0.982 0.632 1.529
H -1.223 2.188 -2.092
H 0.868 1.265 -0.509
C 2.839 -0.923 0.979
H -1.516 3.230 2.335
H -2.784 0.413 -1.211
H 2.989 1.591 3.310
C -1.112 0.612 0.083
H -1.165 2.776 -0.069
C -1.176 2.250 2.000
C -1.505 -1.229 -1.662
C -1.982 -2.240 -0.637
C 3.121 0.578 2.937
H -2.175 -3.195 -1.131
C -1.185 1.148 -2.418

Vibrational wavenumbers, cm⁻¹: 21, 31, 43, 55, 59, 77, 83, 111, 117, 156, 177, 192, 204, 223, 233, 250, 254, 267, 272, 288, 305, 349, 385, 400, 429, 451, 470, 496, 510, 582, 615, 630, 654, 658, 703, 736, 758, 782, 802, 823, 862, 884, 895, 906, 912, 937, 947, 991, 1004, 1016, 1024, 1029, 1048, 1066, 1070, 1093, 1095, 1103, 1118, 1138, 1150, 1161, 1188, 1209, 1227, 1233, 1238, 1258, 1261, 1264, 1292, 1305, 1311, 1319, 1329, 1335, 1344, 1353, 1362, 1373, 1385, 1401, 1412, 1416, 1418, 1423, 1448, 1455, 1470, 1472, 1483, 1485, 1491, 1497, 1503, 1508, 1512, 1518, 1525, 2975, 2995, 3001, 3016, 3021, 3032, 3033, 3034, 3035, 3036, 3038, 3050, 3062, 3073, 3083, 3087, 3092, 3102, 3108, 3114, 3120, 3136, 3243, 3849
Zero-point energy: 232.2 kcal/mol
Entropy at 298.15 K (vibrations below 60 cm^-1 counted as 60): 625.0 J/(mol K)
Rotational constants (GHz): 0.370, 0.249, 0.185

CC[C@@H](CCO)[C@@H]1CCS[C@H]([C@H](C)c2nncs2)C1, C14H24N2OS2:

43
C14H24N2OS2
C -2.026 -0.516 0.116
S -3.541 0.834 3.044
H -1.264 -3.337 -0.039
C 2.295 -0.164 1.138
C -3.124 1.563 -0.923
C -1.235 -2.858 -1.020
H -2.729 2.333 4.831
N -2.055 2.369 1.665
H -3.973 2.238 -0.828
H 1.643 0.632 1.509
H 0.893 -2.960 -1.204
H 2.505 -1.412 -0.576
H 3.955 0.488 2.316
H -0.658 0.467 -1.201
H 0.329 -1.623 0.768
H -2.222 2.167 -0.964
H -1.987 -1.062 1.065
H -0.362 0.769 0.505
C 3.726 0.315 1.261
C -2.840 1.338 1.546
H -3.224 1.006 -1.853
H 0.727 0.142 -2.922
C 0.114 -2.193 -1.253
H -4.054 0.105 0.346
C 1.861 -0.580 -0.275
C -0.631 -0.005 -0.218
C -2.675 2.121 3.775
C 1.792 0.249 -2.730
H 0.133 -1.775 -2.258
H 2.167 -1.020 1.805
C 0.416 -1.120 -0.205
H 5.487 -0.415 0.845
H 3.144 0.843 -1.202
H -1.435 -3.621 -1.770
O 4.578 -0.693 0.725
S -2.615 -1.695 -1.134
H 2.158 1.052 -3.370
H 2.284 -0.674 -3.040
C -3.083 0.601 0.260
H 1.522 1.441 -0.954
C 2.092 0.562 -1.268
N -1.956 2.825 2.954
H 3.869 1.259 0.730

Vibrational wavenumbers, cm⁻¹: 17, 35, 37, 43, 69, 82, 91, 126, 141, 160, 200, 210, 215, 236, 241, 253, 263, 268, 287, 291, 302, 346, 371, 385, 412, 459, 490, 509, 553, 600, 602, 611, 651, 695, 715, 757, 773, 782, 795, 826, 849, 887, 892, 898, 912, 929, 945, 992, 999, 1022, 1030, 1038, 1057, 1068, 1073, 1094, 1098, 1108, 1114, 1126, 1149, 1170, 1172, 1180, 1211, 1230, 1252, 1256, 1261, 1271, 1298, 1303, 1305, 1325, 1329, 1338, 1356, 1366, 1370, 1390, 1398, 1401, 1412, 1417, 1418, 1423, 1444, 1455, 1471, 1479, 1480, 1486, 1496, 1499, 1502, 1510, 1517, 1520, 1538, 2969, 3008, 3013, 3022, 3022, 3026, 3034, 3035, 3037, 3037, 3039, 3048, 3053, 3074, 3077, 3091, 3098, 3106, 3109, 3122, 3129, 3147, 3245, 3859
Zero-point energy: 232.8 kcal/mol
Entropy at 298.15 K (vibrations below 60 cm^-1 counted as 60): 617.5 J/(mol K)
Rotational constants (GHz): 0.376, 0.203, 0.157